Conformers, calculated (gas phase, atoms numbered as in the SMILES, hydrogens last, machine-learned potential, ±0.1 kcal/mol)

c1ncc(NC[C@@H]2CS[C@@H]3CNCC[C@H]23)nn1

conformer	shape	energy above the lowest (kcal/mol)
1	C3-C4-N5-C6 171°; C4-N5-C6-C7 -72°; N5-C6-C7-C8 -63°; S9 on C10 axial; C7 on C15 equatorial	0.00
2	C3-C4-N5-C6 174°; C4-N5-C6-C7 80°; N5-C6-C7-C8 -179°; S9 on C10 axial; C7 on C15 equatorial	0.18
3	C3-C4-N5-C6 28°; C4-N5-C6-C7 62°; N5-C6-C7-C8 179°; S9 on C10 axial; C7 on C15 equatorial	0.45
4	C3-C4-N5-C6 171°; C4-N5-C6-C7 178°; N5-C6-C7-C8 -176°; S9 on C10 axial; C7 on C15 equatorial	0.69
5	C3-C4-N5-C6 -20°; C4-N5-C6-C7 -175°; N5-C6-C7-C8 -177°; S9 on C10 axial; C7 on C15 equatorial	0.94

c1ncc(NC[C@@H]2CS[C@H]3CNCC[C@@H]23)nn1

conformer	shape	energy above the lowest (kcal/mol)
1	C3-C4-N5-C6 21°; C4-N5-C6-C7 -175°; N5-C6-C7-C8 177°; S9 on C10 axial; C7 on C15 equatorial	0.00
2	C3-C4-N5-C6 28°; C4-N5-C6-C7 126°; N5-C6-C7-C8 56°; S9 on C10 axial; C7 on C15 equatorial	1.15
3	C3-C4-N5-C6 -169°; C4-N5-C6-C7 94°; N5-C6-C7-C8 66°	1.32
4	C3-C4-N5-C6 172°; C4-N5-C6-C7 81°; N5-C6-C7-C8 179°	1.60
5	C3-C4-N5-C6 170°; C4-N5-C6-C7 178°; N5-C6-C7-C8 63°	1.65

c1ncc(NC[C@@H]2CS[C@H]3CNCC[C@H]23)nn1

conformer	shape	energy above the lowest (kcal/mol)
1	C3-C4-N5-C6 -172°; C4-N5-C6-C7 -83°; N5-C6-C7-C8 -69°; S9 on C10 equatorial; C7 on C15 equatorial	0.00
2	C3-C4-N5-C6 -168°; C4-N5-C6-C7 109°; N5-C6-C7-C8 52°; S9 on C10 equatorial; C7 on C15 equatorial	0.17
3	C3-C4-N5-C6 -172°; C4-N5-C6-C7 -83°; N5-C6-C7-C8 -69°; S9 on C10 equatorial; C7 on C15 equatorial	0.33
4	C3-C4-N5-C6 170°; C4-N5-C6-C7 179°; N5-C6-C7-C8 -66°; S9 on C10 equatorial; C7 on C15 equatorial	1.63
5	C3-C4-N5-C6 -170°; C4-N5-C6-C7 72°; N5-C6-C7-C8 -163°; S9 on C10 equatorial; C7 on C15 equatorial	1.68

c1ncc(Nc2ncn[nH]2)cn1

conformer	shape	energy above the lowest (kcal/mol)
1	C3-C4-N5-C6 1°; C4-N5-C6-N7 -2°	0.00
2	C3-C4-N5-C6 -164°; C4-N5-C6-N7 -154°	0.42

c1ncc(O[C@@]23CCO[C@@H]2C[C@@H]2OCCCS[C@@H]2CC3)nn1

conformer	shape	energy above the lowest (kcal/mol)
1	C3-C4-O5-C6 179°; C4-O5-C6-C7 64°	0.00
2	C3-C4-O5-C6 177°; C4-O5-C6-C7 66°	0.02
3	C3-C4-O5-C6 -178°; C4-O5-C6-C7 63°	1.89
4	C3-C4-O5-C6 172°; C4-O5-C6-C7 -168°	2.12

c1ncc(O[C@@]23CCO[C@@H]2C[C@H]2OCCCS[C@@H]2CC3)nn1

conformer	shape	energy above the lowest (kcal/mol)
1	C3-C4-O5-C6 180°; C4-O5-C6-C7 63°	0.00
2	C3-C4-O5-C6 -177°; C4-O5-C6-C7 -172°	0.47
3	C3-C4-O5-C6 174°; C4-O5-C6-C7 -168°	2.16
4	C3-C4-O5-C6 -178°; C4-O5-C6-C7 63°	2.27
5	C3-C4-O5-C6 179°; C4-O5-C6-C7 64°	2.40